Calculated geometry and vibrations (gas phase, Å, at the energy minimum)

COC[Si](C)(C)[C@H]1C[C@H](NN)[C@@H](C(F)(F)F)C[C@@H](CC(C)C)N1, C15H32F3N3OSi

55
C15H32F3N3OSi
C -3.5787 -0.9965 0.8136
H -3.6647 -1.1319 1.8925
H 1.5047 -1.9489 1.4053
H -2.3283 0.0745 -3.7680
C 3.2495 0.2297 -1.4161
H -0.5941 -0.3039 -3.6492
H 0.6130 -0.8336 -1.2412
C 0.7681 -1.9527 0.5997
H -0.3629 1.9665 2.9088
H 0.5832 -3.0056 0.3824
Si -2.0761 -1.8748 0.1510
C -1.4145 0.2624 -3.1972
O -1.5871 -0.0959 -1.8433
H -2.3436 -4.0202 1.3606
H 2.2390 -2.0154 -2.3808
C 0.0965 3.3684 1.3469
H -1.0429 2.4677 -0.2945
F 3.9808 1.3146 -1.1370
H -2.8110 -1.7249 -2.2379
H 0.9325 3.5738 0.6712
C 0.7224 0.8162 1.4812
C -1.8889 -1.4830 -1.6911
H 2.8636 -4.0948 -1.1705
C 2.4069 -0.2277 -0.2404
N 2.9311 -3.1399 -0.8508
C -2.2507 -3.7273 0.3138
N -0.5192 0.1899 1.0309
C 0.4483 2.1452 2.1982
H -3.5087 0.0731 0.6177
H -1.0884 -2.0928 -2.1344
H -0.7479 0.5091 0.0984
C -1.1661 3.1947 0.5070
H -0.2609 5.4814 1.6904
H -4.4916 -1.3746 0.3505
H -3.1446 -4.0764 -0.2061
H -0.8894 4.4261 2.9562
H 2.5302 1.6848 0.7201
H -1.9978 2.8609 1.1286
H -1.1801 1.3235 -3.2284
H -1.4431 4.1440 0.0461
H 1.1528 0.1495 2.2348
C 1.7426 1.0235 0.3562
H 0.8426 4.7444 2.8554
H -1.3934 -4.2531 -0.1074
C 1.3905 -1.3241 -0.6510
C -0.5338 -1.2738 1.0642
H 1.3382 2.3989 2.7837
F 4.1300 -0.7061 -1.8254
C -0.0583 4.5774 2.2646
N 1.9010 -2.3948 -1.5053
H 3.1098 -0.6556 0.4790
F 2.4958 0.5333 -2.4872
H 3.8477 -2.7899 -1.1022
H -0.6918 -1.5759 2.1096
H 1.2375 1.5605 -0.4532

Frequencies (harmonic, cm-1): 26, 33, 46, 49, 55, 64, 71, 78, 95, 114, 130, 132, 139, 142, 166, 177, 187, 195, 200, 206, 208, 226, 235, 244, 251, 258, 270, 294, 306, 313, 327, 357, 363, 370, 388, 397, 427, 468, 470, 484, 556, 567, 575, 615, 653, 686, 693, 700, 706, 717, 737, 771, 777, 800, 815, 827, 840, 862, 864, 876, 886, 925, 931, 940, 946, 960, 980, 992, 1005, 1022, 1050, 1063, 1086, 1115, 1123, 1134, 1148, 1151, 1159, 1169, 1180, 1183, 1193, 1202, 1209, 1232, 1246, 1254, 1268, 1274, 1286, 1287, 1292, 1295, 1310, 1321, 1329, 1335, 1340, 1347, 1373, 1379, 1386, 1396, 1404, 1406, 1409, 1418, 1424, 1458, 1459, 1467, 1470, 1472, 1473, 1488, 1491, 1492, 1495, 1498, 1502, 1508, 1510, 1516, 1518, 1558, 1677, 2958, 2960, 2994, 2998, 3006, 3017, 3022, 3025, 3027, 3029, 3030, 3032, 3044, 3053, 3055, 3063, 3071, 3084, 3087, 3098, 3102, 3107, 3108, 3110, 3114, 3114, 3123, 3130, 3489, 3507, 3525, 3588
Zero-point energy: 1250.6 kJ/mol
Entropy at 298.15 K (vibrations below 60 cm^-1 counted as 60): 752.5 J/(mol K)
Rotational constants (GHz): 0.235, 0.214, 0.146

COC[Si](C)(C)[C@H]1CC[C@H](S)N[C@@H]2CC[C@H](N(C)C)[C@@H]21, C15H32N2OSSi

52
C15H32N2OSSi
C 1.8989 -1.5024 -2.6060
H -1.7575 -2.8056 -0.5248
H -1.4979 -3.1342 2.4807
N -1.1242 1.5579 -0.5906
C 0.2069 -2.4497 0.2704
H -2.4916 -0.0216 -0.3943
H 4.4671 2.8542 -2.8483
C -0.6335 1.3854 0.7753
H -0.5861 -0.8034 -0.8418
H 0.1910 2.0945 0.8616
H -0.3593 -1.2814 2.8640
H 1.9010 1.9089 -0.5235
H -1.8547 3.5539 -0.3846
C -0.0516 -0.0358 1.1004
H 3.4170 3.4661 -1.5489
C 1.9938 1.2710 -1.4136
C -1.1443 2.9567 -0.9762
H 3.2728 -2.1066 0.3094
C -0.9345 -0.5931 2.2311
H 1.0088 -1.3153 -3.2093
H 0.7575 -2.6072 1.2032
H 1.9855 -2.5793 -2.4581
H 0.9128 0.1492 1.5920
H -3.2580 1.5661 -0.4918
H -4.0375 -2.9252 0.4569
C 3.4767 2.7862 -2.4053
H -1.5899 2.7117 2.2583
H -0.1509 3.3907 -0.8654
N -2.1435 -1.2584 1.7365
C -1.6445 1.6814 1.9098
H -2.1199 0.5050 3.7101
C -1.3065 0.6701 3.0019
H 2.7670 -1.1709 -3.1771
Si 1.8222 -0.5619 -0.9928
C -2.4214 0.9570 -0.8632
C -1.1834 -3.0832 0.3637
H 2.7276 3.0910 -3.1433
H -0.4367 1.0018 3.5716
H 4.2023 -0.7853 -0.4072
C 3.2675 -1.0370 0.0943
H -2.5430 0.8531 -1.9422
H -2.8996 -1.0974 2.3908
H 1.2025 1.5835 -2.1064
C -1.9871 -2.6990 1.5948
H -1.0904 -4.1705 0.3615
O 3.2767 1.4522 -2.0048
H 0.7529 -3.0147 -0.4900
C 0.2040 -0.9545 -0.1028
S -3.6178 -3.4929 1.5950
H -2.6599 1.5069 1.5563
H 3.2493 -0.5034 1.0464
H -1.4367 3.0354 -2.0237

Frequencies (harmonic, cm-1): 21, 42, 58, 64, 74, 87, 108, 113, 119, 127, 144, 152, 155, 180, 188, 193, 214, 218, 234, 241, 250, 261, 265, 282, 297, 308, 322, 352, 364, 380, 391, 418, 458, 462, 496, 521, 556, 612, 641, 689, 704, 717, 725, 748, 762, 777, 791, 823, 834, 847, 860, 861, 887, 887, 907, 940, 952, 964, 972, 983, 1029, 1039, 1046, 1061, 1076, 1080, 1102, 1122, 1128, 1147, 1154, 1164, 1181, 1183, 1189, 1194, 1207, 1220, 1228, 1234, 1243, 1274, 1281, 1284, 1286, 1287, 1312, 1314, 1321, 1328, 1340, 1343, 1350, 1356, 1372, 1378, 1398, 1412, 1421, 1446, 1458, 1464, 1465, 1468, 1474, 1474, 1475, 1482, 1484, 1491, 1492, 1494, 1496, 1506, 1510, 1512, 1516, 1534, 2693, 2938, 2945, 2954, 2966, 2967, 2980, 2987, 3014, 3016, 3024, 3026, 3027, 3041, 3042, 3050, 3051, 3060, 3061, 3065, 3066, 3082, 3086, 3105, 3109, 3109, 3115, 3116, 3117, 3127, 3133, 3510
Zero-point energy: 1207.7 kJ/mol
Entropy at 298.15 K (vibrations below 60 cm^-1 counted as 60): 686.2 J/(mol K)
Rotational constants (GHz): 0.421, 0.189, 0.157

COC[Si](C)(C)[C@H]1CC[C@H](S)N[C@@H]2CC[C@@H](N(C)C)[C@@H]21, C15H32N2OSSi

52
C15H32N2OSSi
N 1.4519 -2.5859 1.2351
C 0.3784 0.8076 1.5435
H 2.7738 -0.8811 3.1971
C -2.9705 -1.2958 -1.6827
Si -1.9159 -0.0830 -0.7138
C -0.5204 2.9839 2.0093
H 0.2748 3.3454 2.6771
H 1.8236 -3.0611 2.0464
H -0.9901 3.8521 1.5466
H -2.5364 1.3971 1.1934
C -0.4003 -1.0397 -0.1032
H -0.5029 0.4295 2.0764
H -1.2652 2.4733 2.6193
H -0.6254 -2.8067 -1.3445
H 2.7978 -1.0078 0.8178
N -0.0292 2.0891 0.9757
H -0.7795 -1.6873 0.6965
H -3.9377 0.9803 0.2071
C 0.7739 -0.2578 0.4986
H -1.2866 2.2526 -1.3029
C 0.0569 -1.9575 -1.2710
H -2.4857 -1.6219 -2.6027
H 2.1800 -1.6227 -1.2585
H -3.2020 -2.1846 -1.0923
H -0.7781 2.2124 -4.2487
H 1.2804 2.1631 -0.6668
H 2.3986 1.3434 2.1468
H 0.5550 3.6940 -0.1967
C 0.0373 2.0312 -3.5415
H 1.0274 -1.1480 3.2570
H 1.3036 0.2349 -0.3176
C 1.4920 -2.4706 -1.2054
H 0.9222 1.7122 -4.0870
H 1.2647 1.2951 3.5003
H 2.9280 -3.4930 -0.0063
S 1.1278 -4.9580 0.0394
C 1.8481 -3.2867 0.0299
H -3.9178 -0.8248 -1.9526
C -3.0143 0.5914 0.6419
H -2.3007 1.5399 -2.5649
H 1.6939 -3.0846 -2.0832
H 0.2531 2.9663 -3.0136
C 1.5315 0.8201 2.5574
H -3.2933 -0.1975 1.3430
O -0.2984 1.0070 -2.6351
C 0.9846 2.7680 0.1870
C -1.4625 1.3386 -1.8811
C 1.8038 -1.1749 1.2577
H 1.8810 3.0346 0.7646
H -0.1349 -4.5555 0.2251
H -0.0274 -1.4144 -2.2148
C 1.8309 -0.6620 2.6964

Frequencies (harmonic, cm-1): 29, 37, 51, 70, 90, 98, 108, 116, 123, 133, 144, 169, 187, 191, 195, 205, 220, 236, 238, 243, 250, 255, 266, 269, 283, 304, 323, 358, 375, 383, 409, 420, 426, 473, 526, 545, 582, 594, 607, 664, 676, 686, 705, 715, 722, 762, 788, 832, 839, 856, 860, 868, 876, 889, 901, 939, 948, 966, 975, 988, 1010, 1038, 1052, 1071, 1083, 1092, 1115, 1123, 1137, 1151, 1151, 1158, 1179, 1183, 1193, 1197, 1204, 1210, 1230, 1244, 1249, 1258, 1276, 1287, 1292, 1303, 1310, 1314, 1325, 1329, 1338, 1346, 1354, 1365, 1373, 1388, 1397, 1408, 1417, 1444, 1459, 1464, 1467, 1469, 1472, 1476, 1480, 1488, 1491, 1492, 1495, 1495, 1499, 1506, 1510, 1510, 1519, 1525, 2702, 2942, 2949, 2955, 2956, 2961, 2988, 2993, 3001, 3023, 3025, 3028, 3029, 3035, 3036, 3040, 3044, 3062, 3066, 3073, 3078, 3090, 3093, 3096, 3100, 3104, 3110, 3117, 3126, 3130, 3152, 3536
Zero-point energy: 1208.5 kJ/mol
Entropy at 298.15 K (vibrations below 60 cm^-1 counted as 60): 677.6 J/(mol K)
Rotational constants (GHz): 0.349, 0.229, 0.181

COC[Si](C)(C)[C@H]1CCC[C@@H]([Si](C)(C)C[Si](C)(C)C)C1, C16H38OSi3

58
C16H38OSi3
H 1.9337 -1.8339 1.7644
C 0.4151 1.6626 -2.3902
H 2.0256 -3.3535 -2.3325
H -2.7459 1.8919 3.6497
H -0.4902 1.3835 -2.9408
H 2.0701 1.2846 4.6842
C 1.0041 -1.7072 4.8974
H 2.7487 0.3241 -4.3129
H 1.0967 1.9988 3.4005
Si -1.6740 0.7178 1.7469
C -0.9355 -0.6395 2.8087
H -1.0456 -0.2646 -1.0385
H 3.7489 -0.3973 -3.0542
H 1.0071 3.1714 -0.9792
C 1.0989 1.2428 4.1874
H 0.8306 -2.7264 4.5486
C 0.9060 0.4432 -1.5989
H -3.0492 -0.8032 0.3366
H 3.0810 -0.8271 2.6460
H -0.1505 -0.4634 -4.6259
H -2.6776 2.9309 2.2298
H 3.1632 -1.3879 -4.3875
C -2.3033 -1.8367 -4.1176
O -1.2313 -1.5700 -3.2433
Si 1.3699 -0.9957 -2.7153
C -0.1317 0.0629 -0.5327
C -3.2441 0.0769 0.9513
H 1.8298 0.7334 -1.0749
C 1.6582 -2.5396 -1.7055
H 1.1571 1.9657 -3.1336
H -1.6182 -0.7819 3.6557
C -0.9315 2.4435 -0.4085
H -0.2837 3.6804 -2.0593
H -3.9729 -0.2044 1.7137
H -1.1273 3.2938 0.2490
H -3.7056 0.8343 0.3154
H -1.2352 2.6899 3.2155
H 2.0109 -1.6636 5.3161
H 2.0718 -0.1166 1.3871
C 2.0846 -0.8439 2.1996
H 0.2263 -2.1830 -4.5873
H 0.4727 1.5257 0.9139
H -1.8800 2.2000 -0.9005
H 0.3391 1.5211 4.9197
Si 0.7946 -0.4739 3.5057
H 0.2245 -0.7934 0.0456
H -0.9710 -1.5769 2.2407
C -2.1178 2.1950 2.8097
C 0.0890 2.8375 -1.4729
C -0.0231 -1.3216 -3.9499
H -3.1871 -2.0128 -3.5101
H -2.4849 -0.9880 -4.7849
H 0.7309 -2.8703 -1.2365
H 0.2977 -1.5088 5.7053
H 2.3930 -2.3641 -0.9175
C 2.8961 -0.5739 -3.7116
H -2.0999 -2.7224 -4.7275
C -0.4586 1.2333 0.4058

Frequencies (harmonic, cm-1): 14, 27, 33, 42, 50, 71, 84, 88, 91, 109, 117, 126, 140, 142, 158, 160, 163, 163, 168, 176, 182, 188, 192, 195, 202, 207, 217, 219, 224, 230, 244, 245, 279, 292, 302, 329, 339, 352, 376, 432, 440, 481, 568, 599, 628, 649, 672, 675, 689, 693, 697, 699, 702, 713, 728, 738, 744, 755, 768, 775, 778, 806, 819, 828, 841, 850, 854, 858, 862, 867, 873, 884, 887, 936, 937, 968, 986, 1010, 1052, 1072, 1091, 1106, 1112, 1131, 1135, 1156, 1183, 1210, 1238, 1242, 1245, 1283, 1284, 1285, 1285, 1289, 1289, 1291, 1293, 1302, 1328, 1330, 1337, 1369, 1378, 1380, 1384, 1400, 1456, 1457, 1458, 1461, 1462, 1462, 1464, 1468, 1468, 1469, 1471, 1472, 1474, 1475, 1479, 1483, 1487, 1489, 1493, 1496, 1504, 1516, 2948, 2955, 2963, 2984, 2990, 2998, 3002, 3004, 3012, 3021, 3022, 3022, 3023, 3023, 3025, 3026, 3026, 3046, 3048, 3052, 3058, 3065, 3068, 3100, 3102, 3103, 3104, 3106, 3106, 3107, 3107, 3108, 3108, 3110, 3113, 3115, 3117, 3131
Zero-point energy: 1331.3 kJ/mol
Entropy at 298.15 K (vibrations below 60 cm^-1 counted as 60): 802.5 J/(mol K)
Rotational constants (GHz): 0.338, 0.154, 0.138

COC[Si](C)(C)C[C@H]1CCc2nnncc21, C11H19N3OSi

35
C11H19N3OSi
N 0.5599 2.2641 2.6698
O -1.5323 -0.0243 0.7569
Si -0.2494 -1.4099 -1.1978
H -0.6219 1.4752 -1.0482
C 0.7339 2.0486 1.3766
C -1.0310 -1.3308 0.5175
H -2.3627 -1.5702 -2.4528
H 2.4035 1.4276 -0.9154
H -1.3237 -0.1340 2.8168
H -0.6304 -3.8397 -1.5330
N 1.0560 1.3660 3.5309
H -0.7555 3.3176 0.4612
H 0.5161 2.5377 -1.8832
C 1.3327 -0.3814 -1.3257
H 0.7461 -3.2787 -2.4774
H -0.3060 -1.6091 1.2960
C 1.4418 0.9805 -0.6359
C -2.0763 0.0957 2.0572
H 2.4522 -0.8227 1.5703
C 0.3254 2.0026 -0.9551
H 2.1537 -1.0172 -0.9758
C 0.2414 -3.1845 -1.5145
H -2.9264 -0.5810 2.1836
H 0.9231 -3.5544 -0.7470
H 1.5184 -0.2468 -2.3971
H -1.0954 -0.8801 -3.4652
C 1.9039 0.0801 1.8069
H 0.9169 3.7886 0.1723
C 0.2436 2.9336 0.2694
H -2.4058 1.1237 2.1824
N 1.7113 0.3043 3.1227
H -1.8468 -2.0661 0.5807
H -1.9074 0.1178 -2.2552
C 1.4093 0.9460 0.8672
C -1.5183 -0.8787 -2.4593

Frequencies (harmonic, cm-1): 30, 61, 71, 81, 93, 126, 130, 144, 150, 155, 172, 184, 202, 222, 240, 256, 261, 304, 364, 374, 425, 479, 528, 552, 591, 626, 648, 684, 690, 698, 711, 755, 776, 781, 790, 838, 853, 870, 878, 897, 937, 948, 967, 972, 993, 1031, 1063, 1096, 1148, 1151, 1181, 1184, 1206, 1211, 1221, 1243, 1245, 1263, 1291, 1296, 1301, 1320, 1325, 1332, 1353, 1370, 1446, 1452, 1458, 1463, 1469, 1470, 1473, 1476, 1488, 1493, 1498, 1517, 1578, 1629, 2953, 2988, 2990, 3000, 3006, 3027, 3030, 3045, 3045, 3063, 3079, 3107, 3108, 3113, 3119, 3125, 3136, 3137, 3179
Zero-point energy: 762.6 kJ/mol
Entropy at 298.15 K (vibrations below 60 cm^-1 counted as 60): 565.4 J/(mol K)
Rotational constants (GHz): 0.757, 0.374, 0.356

COC[Si](C)(C)O[C@H]1[C@H](C)[C@@H](C(F)F)C[C@H]1F, C11H21F3O2Si

38
C11H21F3O2Si
C -2.2313 3.2438 0.3088
C 0.0024 -0.5509 -0.1562
C -0.5226 -2.0712 -1.8957
Si 1.0182 1.2573 1.5667
H 0.5081 -2.6038 -0.0759
C 1.9560 -1.6484 -1.3538
H 2.6377 -1.3964 -0.5423
F -0.9909 -4.3001 -1.2749
H -2.0571 4.2312 0.7465
H -0.2604 -1.5114 -2.7970
C -1.4831 -0.8448 -0.0033
H 0.0851 0.2869 -0.8635
H 2.6191 0.4395 3.2357
C -0.5547 2.2911 1.6446
H -2.3308 -0.8396 -1.9959
H 3.1221 1.4957 0.2966
C 0.5445 -1.8083 -0.8243
C 1.7249 1.0624 3.2673
H -3.0284 2.7485 0.8722
H -1.3118 1.7948 2.2683
H 1.0088 0.5853 3.9360
O 0.6580 -0.2629 1.0503
H 2.4712 3.0743 0.7467
H -0.3550 3.2675 2.1094
H 1.7623 2.1888 -0.5975
F -1.6565 -1.7326 1.0532
H 1.9986 -0.8484 -2.0960
F -1.5325 -3.6659 -3.2941
O -1.0500 2.4737 0.3219
C -1.8535 -1.5358 -1.3098
C 2.2043 2.0770 0.3929
H -2.5385 3.3586 -0.7274
C -0.5982 -3.5134 -2.3120
H 2.3202 -2.5631 -1.8223
H 2.0029 2.0270 3.6935
H -2.5598 -2.3365 -1.1014
H -2.0739 0.0407 0.2206
H 0.3446 -3.9105 -2.6880

Frequencies (harmonic, cm-1): 22, 27, 35, 46, 64, 79, 91, 100, 114, 130, 145, 164, 168, 179, 198, 209, 227, 233, 243, 255, 279, 324, 332, 370, 387, 402, 472, 506, 546, 613, 652, 691, 695, 708, 732, 748, 782, 808, 824, 831, 865, 868, 897, 927, 958, 965, 986, 1027, 1051, 1079, 1111, 1131, 1152, 1160, 1162, 1182, 1184, 1200, 1210, 1235, 1243, 1256, 1285, 1290, 1296, 1321, 1331, 1333, 1341, 1375, 1387, 1395, 1414, 1414, 1427, 1437, 1457, 1458, 1465, 1468, 1472, 1482, 1487, 1496, 1501, 1510, 1517, 2956, 2978, 2993, 2995, 3026, 3030, 3035, 3044, 3052, 3061, 3082, 3090, 3100, 3111, 3112, 3115, 3118, 3119, 3124, 3132, 3137
Zero-point energy: 825.7 kJ/mol
Entropy at 298.15 K (vibrations below 60 cm^-1 counted as 60): 632.8 J/(mol K)
Rotational constants (GHz): 0.678, 0.231, 0.208